Electron affinities of radicals (calculated, isolated molecules, 298.15 K, ±0.4 kcal/mol)

radical: anion | electron affinity (kcal/mol)
- ClC1=C[N]C=C1: Clc1cc[n-]c1 | 57.8
- ClC1=NC=N[N]1: Clc1ncn[n-]1 | 84.6
- ClC1=N[N]C=N1: Clc1nc[n-]n1 | 84.6
- ClC1=CN=N[N]1: Clc1cnn[n-]1 | 84.9